# Computed bonds broken and formed (isolated molecules, 298.15 K, bond dissociation enthalpies in kJ/mol, ±2 kJ/mol)

c1cc2nsnc2nn1 + hydrogen chloride (Cl) -> Clc1cc2nsnc2nn1 + hydrogen ([H][H])
Broken: C-H in c1cc2nsnc2nn1 466.3, Cl-H in hydrogen chloride (Cl) 431.1
Formed: C-Cl in Clc1cc2nsnc2nn1 392.5, H-H in hydrogen ([H][H]) 435.4
ΔH = 897.4 - 827.9 = 69.5 kJ/mol

c1cc2occc2nn1 + hydrogen chloride (Cl) -> Clc1cc2nnccc2o1 + hydrogen ([H][H])
Broken: C-H in c1cc2occc2nn1 501.6, Cl-H in hydrogen chloride (Cl) 431.1
Formed: C-Cl in Clc1cc2nnccc2o1 422.8, H-H in hydrogen ([H][H]) 435.4
ΔH = 932.7 - 858.2 = 74.5 kJ/mol